Bond dissociation enthalpy by substituent, calculated (isolated molecules, 298.15 K, ±0.018 eV):

| substituent | molecule | product | bond dissociation enthalpy (eV) |
| --- | --- | --- | --- |
| chloromethyl | NC(=O)CC(N)CCl | NC(=O)C[CH]CCl + [NH2] | 3.774 |
| 2-oxopropyl | CC(=O)CC(N)CC(N)=O | CC(=O)C[CH]CC(N)=O + [NH2] | 3.793 |
| H | NCCC(N)=O | [NH2] + [CH2]CC(N)=O | 3.816 |
| propargyl | C#CCC(N)CC(N)=O | C#CC[CH]CC(N)=O + [NH2] | 3.878 |
| allyl | C=CCC(N)CC(N)=O | C=CC[CH]CC(N)=O + [NH2] | 3.880 |